## Calculated hydrolysis of the C(=O)-O bond with O by substituent (isolated molecules, 298.15 K, from a machine-learned potential, ±0.5 kcal/mol)

| substituent | molecule | product | reaction enthalpy (kcal/mol) |
| --- | --- | --- | --- |
| azido | [N-]=[N+]=NCC(=O)OCCl | OCCl + [N-]=[N+]=NCC(=O)O | -0.4 |
| methyl | CCC(=O)OCCl | CCC(=O)O + OCCl | -0.1 |
| nitro | O=C(C[N+](=O)[O-])OCCl | O=C(O)C[N+](=O)[O-] + OCCl | 0.2 |
| dimethoxyphosphoryl | COP(=O)(CC(=O)OCCl)OC | COP(=O)(CC(=O)O)OC + OCCl | 0.3 |
| methylthio | CSCC(=O)OCCl | CSCC(=O)O + OCCl | 1.0 |